**Computed enthalpies of homolysis (isolated molecules, 298.15 K, some bonds left out, ±2 kJ/mol)**

CCc1nscc1CCl

{"bond": "C-H", "radicals_formed": "CCc1ns[c]c1CCl + [H]", "enthalpy_of_homolysis_kj_per_mol": 488.9}
{"bond": "C-C", "radicals_formed": "CCc1[c]csn1 + [CH2]Cl", "enthalpy_of_homolysis_kj_per_mol": 434.7}
{"bond": "C-C", "radicals_formed": "[CH2]C + ClCc1[c]nsc1", "enthalpy_of_homolysis_kj_per_mol": 432.7}
{"bond": "C-H", "radicals_formed": "[CH2]Cc1nscc1CCl + [H]", "enthalpy_of_homolysis_kj_per_mol": 423.7}
{"bond": "C-H", "radicals_formed": "CCc1nscc1[CH]Cl + [H]", "enthalpy_of_homolysis_kj_per_mol": 376.7}
{"bond": "C-H", "radicals_formed": "C[CH]c1nscc1CCl + [H]", "enthalpy_of_homolysis_kj_per_mol": 367.6}
{"bond": "C-C", "radicals_formed": "[CH3] + [CH2]c1nscc1CCl", "enthalpy_of_homolysis_kj_per_mol": 332.4}
{"bond": "C-Cl", "radicals_formed": "[CH2]c1csnc1CC + [Cl]", "enthalpy_of_homolysis_kj_per_mol": 301.6}

CS(=O)(=O)CCCC#N

{"bond": "C-C", "radicals_formed": "[CH2]CCS(C)(=O)=O + [C]#N", "enthalpy_of_homolysis_kj_per_mol": 508.1}
{"bond": "C-H", "radicals_formed": "[CH2]S(=O)(=O)CCCC#N + [H]", "enthalpy_of_homolysis_kj_per_mol": 438.5}
{"bond": "C-H", "radicals_formed": "CS(=O)(=O)[CH]CCC#N + [H]", "enthalpy_of_homolysis_kj_per_mol": 423.0}
{"bond": "C-H", "radicals_formed": "CS(=O)(=O)C[CH]CC#N + [H]", "enthalpy_of_homolysis_kj_per_mol": 414.8}
{"bond": "C-C", "radicals_formed": "[CH2]S(C)(=O)=O + [CH2]CC#N", "enthalpy_of_homolysis_kj_per_mol": 393.4}
{"bond": "C-H", "radicals_formed": "CS(=O)(=O)CC[CH]C#N + [H]", "enthalpy_of_homolysis_kj_per_mol": 391.8}
{"bond": "C-C", "radicals_formed": "[CH2]CS(C)(=O)=O + [CH2]C#N", "enthalpy_of_homolysis_kj_per_mol": 345.3}
{"bond": "C-S", "radicals_formed": "[CH3] + N#CCCC[S](=O)=O", "enthalpy_of_homolysis_kj_per_mol": 304.3}
{"bond": "C-S", "radicals_formed": "C[S](=O)=O + [CH2]CCC#N", "enthalpy_of_homolysis_kj_per_mol": 302.7}

COCc1cccc(OOC)c1

{"bond": "C-H", "radicals_formed": "COCc1[c]c(OOC)ccc1 + [H]", "enthalpy_of_homolysis_kj_per_mol": 481.2}
{"bond": "C-H", "radicals_formed": "COCc1cc[c]c(OOC)c1 + [H]", "enthalpy_of_homolysis_kj_per_mol": 480.8}
{"bond": "C-H", "radicals_formed": "COCc1[c]ccc(OOC)c1 + [H]", "enthalpy_of_homolysis_kj_per_mol": 476.0}
{"bond": "C-H", "radicals_formed": "COCc1c[c]cc(OOC)c1 + [H]", "enthalpy_of_homolysis_kj_per_mol": 471.6}
{"bond": "C-C", "radicals_formed": "[CH2]OC + COOc1c[c]ccc1", "enthalpy_of_homolysis_kj_per_mol": 414.8}
{"bond": "C-H", "radicals_formed": "[CH2]OCc1cccc(OOC)c1 + [H]", "enthalpy_of_homolysis_kj_per_mol": 403.5}
{"bond": "C-O", "radicals_formed": "[CH3] + COOc1cccc(C[O])c1", "enthalpy_of_homolysis_kj_per_mol": 350.3}
{"bond": "C-H", "radicals_formed": "CO[CH]c1cccc(OOC)c1 + [H]", "enthalpy_of_homolysis_kj_per_mol": 349.4}
{"bond": "C-O", "radicals_formed": "COCc1c[c]ccc1 + CO[O]", "enthalpy_of_homolysis_kj_per_mol": 346.6}
{"bond": "C-O", "radicals_formed": "C[O] + [CH2]c1cccc(OOC)c1", "enthalpy_of_homolysis_kj_per_mol": 305.2}
{"bond": "C-O", "radicals_formed": "COCc1cccc(O[O])c1 + [CH3]", "enthalpy_of_homolysis_kj_per_mol": 285.6}
{"bond": "O-O", "radicals_formed": "COCc1cccc([O])c1 + C[O]", "enthalpy_of_homolysis_kj_per_mol": 73.4}

O=C(CCl)CC(F)(F)F

{"bond": "C-F", "radicals_formed": "O=C(CCl)C[C](F)F + [F]", "enthalpy_of_homolysis_kj_per_mol": 528.2}
{"bond": "C-H", "radicals_formed": "O=C([CH]C(F)(F)F)CCl + [H]", "enthalpy_of_homolysis_kj_per_mol": 410.4}
{"bond": "C-C", "radicals_formed": "[CH2]C(=O)CCl + F[C](F)F", "enthalpy_of_homolysis_kj_per_mol": 379.1}
{"bond": "C-H", "radicals_formed": "O=C([CH]Cl)CC(F)(F)F + [H]", "enthalpy_of_homolysis_kj_per_mol": 373.6}
{"bond": "C-C", "radicals_formed": "O=[C]CCl + [CH2]C(F)(F)F", "enthalpy_of_homolysis_kj_per_mol": 346.4}
{"bond": "C-C", "radicals_formed": "O=[C]CC(F)(F)F + [CH2]Cl", "enthalpy_of_homolysis_kj_per_mol": 333.7}
{"bond": "C-Cl", "radicals_formed": "[CH2]C(=O)CC(F)(F)F + [Cl]", "enthalpy_of_homolysis_kj_per_mol": 313.1}

O=C(OCCl)OC[N+](=O)[O-]

{"bond": "C-O", "radicals_formed": "O=[C]OC[N+](=O)[O-] + [O]CCl", "enthalpy_of_homolysis_kj_per_mol": 423.4}
{"bond": "C-O", "radicals_formed": "O=[C]OCCl + [O]C[N+](=O)[O-]", "enthalpy_of_homolysis_kj_per_mol": 422.6}
{"bond": "C-H", "radicals_formed": "O=C(O[CH][N+](=O)[O-])OCCl + [H]", "enthalpy_of_homolysis_kj_per_mol": 421.8}
{"bond": "C-H", "radicals_formed": "O=C(O[CH]Cl)OC[N+](=O)[O-] + [H]", "enthalpy_of_homolysis_kj_per_mol": 417.8}
{"bond": "C-O", "radicals_formed": "[O]C(=O)OC[N+](=O)[O-] + [CH2]Cl", "enthalpy_of_homolysis_kj_per_mol": 371.5}
{"bond": "C-O", "radicals_formed": "[O]C(=O)OCCl + [CH2][N+](=O)[O-]", "enthalpy_of_homolysis_kj_per_mol": 369.7}
{"bond": "C-Cl", "radicals_formed": "[CH2]OC(=O)OC[N+](=O)[O-] + [Cl]", "enthalpy_of_homolysis_kj_per_mol": 346.5}
{"bond": "C-N", "radicals_formed": "[CH2]OC(=O)OCCl + O=[N+][O-]", "enthalpy_of_homolysis_kj_per_mol": 245.0}